**Conformers (computed, isolated molecules, atoms numbered as in the SMILES, hydrogens last, ±0.1 kcal/mol)**

**O=S(=O)(c1ccc2cc3nncnc3cc2c1)c1ncccn1**

| conformer | shape | ΔE (kcal/mol) |
| --- | --- | --- |
| 1 | O1-S2-C4-C5 32°; O1-S2-C18-N19 -114° | 0.00 |
| 2 | O1-S2-C4-C5 -162°; O1-S2-C18-N19 47° | 0.03 |
| 3 | O1-S2-C4-C5 -161°; O1-S2-C18-N19 23° | 0.05 |

**CC(=O)N(C(=O)c1nonc1Cl)c1cncnc1OCF**

| conformer | shape | ΔE (kcal/mol) |
| --- | --- | --- |
| 1 | C1-C2-N4-C5 -16°; C2-N4-C5-O6 -12°; N4-C5-C7-N8 -43°; C2-N4-C13-C14 -63°; N17-C18-O19-C20 -8° | 0.00 |
| 2 | C1-C2-N4-C5 -13°; C2-N4-C5-O6 -14°; N4-C5-C7-N8 -46°; C2-N4-C13-C14 110°; N17-C18-O19-C20 1° | 1.57 |
| 3 | C1-C2-N4-C5 -162°; C2-N4-C5-O6 -162°; N4-C5-C7-N8 59°; C2-N4-C13-C14 70°; N17-C18-O19-C20 -3° | 2.01 |
| 4 | C1-C2-N4-C5 -171°; C2-N4-C5-O6 -152°; N4-C5-C7-N8 52°; C2-N4-C13-C14 -117°; N17-C18-O19-C20 -8° | 2.56 |
| 5 | C1-C2-N4-C5 -13°; C2-N4-C5-O6 -6°; N4-C5-C7-N8 113°; C2-N4-C13-C14 112°; N17-C18-O19-C20 1° | 3.15 |

**CC(=O)[C@H](CCCO)C(=O)O**

| conformer | shape | ΔE (kcal/mol) |
| --- | --- | --- |
| 1 | C1-C2-C4-C5 -50°; C2-C4-C5-C6 -61°; C4-C5-C6-C7 -68°; C5-C6-C7-O8 -57°; C6-C7-O8-H22 84°; hydrogen bond O8-H···O10 2.03 Å; hydrogen bond O11-H···O3 1.68 Å | 0.00 |
| 2 | C1-C2-C4-C5 -52°; C2-C4-C5-C6 -64°; C4-C5-C6-C7 169°; C5-C6-C7-O8 -65°; C6-C7-O8-H22 178°; hydrogen bond O11-H···O3 1.68 Å | 0.80 |
| 3 | C1-C2-C4-C5 175°; C2-C4-C5-C6 177°; C4-C5-C6-C7 -64°; C5-C6-C7-O8 73°; C6-C7-O8-H22 171°; hydrogen bond O11-H···O8 1.80 Å | 1.14 |
| 4 | C1-C2-C4-C5 -54°; C2-C4-C5-C6 -77°; C4-C5-C6-C7 68°; C5-C6-C7-O8 56°; C6-C7-O8-H22 69°; hydrogen bond O11-H···O3 1.68 Å | 1.51 |
| 5 | C1-C2-C4-C5 -69°; C2-C4-C5-C6 -66°; C4-C5-C6-C7 174°; C5-C6-C7-O8 -64°; C6-C7-O8-H22 -78°; hydrogen bond O11-H···O3 1.71 Å | 1.82 |